**Calculated conformers (isolated molecules, atoms numbered as in the SMILES, hydrogens last, ±0.1 kcal/mol)**

**O[C@H](C1CCCCC1)[C@@H]1SC[C@H]1Nc1cccnc1**

conformer: shape | relative energy (kcal/mol)
- 1: H20-O1-C2-C3 81°; O1-C2-C3-C4 -67°; O1-C2-C9-S10 43°; C11-C12-N13-C14 -65°; C12-N13-C14-C15 -20°; C2 on C3 equatorial | 0.00
- 2: H20-O1-C2-C3 -175°; O1-C2-C3-C4 -55°; O1-C2-C9-S10 -59°; C11-C12-N13-C14 -65°; C12-N13-C14-C15 -20°; C2 on C3 equatorial | 0.60
- 3: H20-O1-C2-C3 -179°; O1-C2-C3-C4 176°; O1-C2-C9-S10 -50°; C11-C12-N13-C14 -65°; C12-N13-C14-C15 -20°; C2 on C3 equatorial | 1.18
- 4: H20-O1-C2-C3 -178°; O1-C2-C3-C4 176°; O1-C2-C9-S10 -51°; C11-C12-N13-C14 -66°; C12-N13-C14-C15 165°; C2 on C3 equatorial | 1.25
- 5: H20-O1-C2-C3 -54°; O1-C2-C3-C4 60°; O1-C2-C9-S10 62°; C11-C12-N13-C14 -67°; C12-N13-C14-C15 -20°; C2 on C3 equatorial | 1.46

**O[C@H](C1CCCCC1)[C@@H]1SC[C@@H]1Nc1cccnc1**

- 1: H20-O1-C2-C3 65°; O1-C2-C3-C4 55°; O1-C2-C9-S10 50°; C11-C12-N13-C14 -178°; C12-N13-C14-C15 160°; C2 on C3 axial | 0.00
- 2: H20-O1-C2-C3 -166°; O1-C2-C3-C4 -49°; O1-C2-C9-S10 -51°; C11-C12-N13-C14 173°; C12-N13-C14-C15 -40°; C2 on C3 equatorial | 4.40
- 3: H20-O1-C2-C3 68°; O1-C2-C3-C4 57°; O1-C2-C9-S10 54°; C11-C12-N13-C14 72°; C12-N13-C14-C15 19°; hydrogen bond N13-H···O1 2.16 Å | 5.12
- 4: H20-O1-C2-C3 -40°; O1-C2-C3-C4 160°; O1-C2-C9-S10 47°; C11-C12-N13-C14 179°; C12-N13-C14-C15 166°; C2 on C3 axial | 6.72
- 5: H20-O1-C2-C3 -176°; O1-C2-C3-C4 61°; O1-C2-C9-S10 -40°; C11-C12-N13-C14 -45°; C12-N13-C14-C15 -6°; C2 on C3 equatorial | 7.10

**C=CC[C@H](c1ccccc1)c1ccncc1**

- 1: C1-C2-C3-C4 -118°; C2-C3-C4-C5 -62°; C3-C4-C5-C6 -67°; C3-C4-C11-C12 23° | 0.00
- 2: C1-C2-C3-C4 117°; C2-C3-C4-C5 -172°; C3-C4-C5-C6 -25°; C3-C4-C11-C12 69° | 0.14
- 3: C1-C2-C3-C4 115°; C2-C3-C4-C5 -64°; C3-C4-C5-C6 -68°; C3-C4-C11-C12 21° | 0.24
- 4: C1-C2-C3-C4 -2°; C2-C3-C4-C5 -65°; C3-C4-C5-C6 160°; C3-C4-C11-C12 -94° | 0.67
- 5: C1-C2-C3-C4 132°; C2-C3-C4-C5 53°; C3-C4-C5-C6 -95°; C3-C4-C11-C12 -170° | 1.30

**CC(=O)CSSCCC#N**

- 1: C1-C2-C4-S5 174°; C2-C4-S5-S6 -104°; C4-S5-S6-C7 99°; S5-S6-C7-C8 -55°; S6-C7-C8-C9 -52° | 0.00
- 2: C1-C2-C4-S5 177°; C2-C4-S5-S6 -76°; C4-S5-S6-C7 87°; S5-S6-C7-C8 51°; S6-C7-C8-C9 177° | 0.85
- 3: C1-C2-C4-S5 82°; C2-C4-S5-S6 85°; C4-S5-S6-C7 -84°; S5-S6-C7-C8 -58°; S6-C7-C8-C9 -64° | 1.41
- 4: C1-C2-C4-S5 -83°; C2-C4-S5-S6 -82°; C4-S5-S6-C7 84°; S5-S6-C7-C8 62°; S6-C7-C8-C9 -84° | 1.43
- 5: C1-C2-C4-S5 -75°; C2-C4-S5-S6 -77°; C4-S5-S6-C7 106°; S5-S6-C7-C8 -68°; S6-C7-C8-C9 -175° | 2.14

**CC(C)(C)CO[P@](=O)(O)OP(=O)(O)O**

- 1: C1-C2-C5-O6 -63°; C2-C5-O6-P7 127°; C5-O6-P7-O8 -26°; O6-P7-O9-H26 -155°; O6-P7-O10-P11 179°; hydrogen bond O9-H···O12 1.99 Å; hydrogen bond O13-H···O8 1.95 Å | 0.00
- 2: C1-C2-C5-O6 62°; C2-C5-O6-P7 -140°; C5-O6-P7-O8 -52°; O6-P7-O9-H26 -34°; O6-P7-O10-P11 -106°; hydrogen bond O14-H···O8 1.80 Å | 0.91
- 3: C1-C2-C5-O6 180°; C2-C5-O6-P7 176°; C5-O6-P7-O8 -36°; O6-P7-O9-H26 -70°; O6-P7-O10-P11 56°; hydrogen bond O9-H···O12 1.83 Å | 1.75
- 4: C1-C2-C5-O6 -61°; C2-C5-O6-P7 141°; C5-O6-P7-O8 -177°; O6-P7-O9-H26 -175°; O6-P7-O10-P11 -160°; hydrogen bond O13-H···O8 1.83 Å | 1.93
- 5: C1-C2-C5-O6 -60°; C2-C5-O6-P7 -176°; C5-O6-P7-O8 -55°; O6-P7-O9-H26 -46°; O6-P7-O10-P11 -143°; hydrogen bond O13-H···O8 1.75 Å | 2.51

**CC(=O)NCO/C=C/CC(=O)O**

- 1: C1-C2-N4-C5 -168°; C2-N4-C5-O6 116°; N4-C5-O6-C7 -68°; C5-O6-C7-C8 -8°; C7-C8-C9-C10 -113° | 0.00
- 2: C1-C2-N4-C5 -174°; C2-N4-C5-O6 97°; N4-C5-O6-C7 -71°; C5-O6-C7-C8 169°; C7-C8-C9-C10 -122° | 2.01
- 3: C1-C2-N4-C5 174°; C2-N4-C5-O6 -91°; N4-C5-O6-C7 -180°; C5-O6-C7-C8 -2°; C7-C8-C9-C10 -126° | 2.38
- 4: C1-C2-N4-C5 -13°; C2-N4-C5-O6 -74°; N4-C5-O6-C7 -72°; C5-O6-C7-C8 -7°; C7-C8-C9-C10 -127° | 3.43
- 5: C1-C2-N4-C5 -15°; C2-N4-C5-O6 -71°; N4-C5-O6-C7 -75°; C5-O6-C7-C8 -1°; C7-C8-C9-C10 125° | 3.50